Calculated reaction enthalpies from bond strengths (gas phase, 298.15 K, bond dissociation enthalpies in kcal/mol, ±0.7 kcal/mol)

COc1ccc2cc(N(C)C)cc(N(N)C=O)c2c1 + ClCl → CN(C)c1cc(N(N)C=O)c2cc(OCCl)ccc2c1 + Cl
Broken: C-H in COc1ccc2cc(N(C)C)cc(N(N)C=O)c2c1 97.9, Cl-Cl in ClCl 57.8
Formed: C-Cl in CN(C)c1cc(N(N)C=O)c2cc(OCCl)ccc2c1 82.4, H-Cl in Cl 103.0
ΔH = 155.7 - 185.4 = -29.7 kcal/mol